Bonds broken and formed (computed, isolated molecules, 298.15 K, bond dissociation enthalpies in kJ/mol, ±1.9 kJ/mol):

CSC(=O)CCF + water (O) → CSC(=O)CCO + hydrogen fluoride (F)
Broken: C-F in CSC(=O)CCF 470.2, O-H in water (O) 496.4
Formed: C-O in CSC(=O)CCO 402.6, F-H in hydrogen fluoride (F) 570.3
ΔH = 966.6 - 972.9 = -6.3 kJ/mol

CSC(=O)CCO + hydrogen ([H][H]) → water (O) + CCC(=O)SC
Broken: O-C in CSC(=O)CCO 402.6, H-H in hydrogen ([H][H]) 435.4
Formed: O-H in water (O) 496.4, C-H in CCC(=O)SC 425.9
ΔH = 838.0 - 922.3 = -84.3 kJ/mol

CSC(=O)CF + chlorine (ClCl) → O=C(CF)SCCl + hydrogen chloride (Cl)
Broken: C-H in CSC(=O)CF 401.3, Cl-Cl in chlorine (ClCl) 242.0
Formed: C-Cl in O=C(CF)SCCl 315.3, H-Cl in hydrogen chloride (Cl) 431.1
ΔH = 643.3 - 746.4 = -103.1 kJ/mol